Computed conformers (isolated molecules, atoms numbered as in the SMILES, hydrogens last, machine-learned potential, ±0.1 kcal/mol)

FC/N=C\C=C/Oc1ccccc1

conformer	shape	relative energy (kcal/mol)
1	F1-C2-N3-C4 -2°; N3-C4-C5-C6 -177°; C5-C6-O7-C8 -158°; C6-O7-C8-C9 34°	0.00
2	F1-C2-N3-C4 -179°; N3-C4-C5-C6 -178°; C5-C6-O7-C8 -157°; C6-O7-C8-C9 -147°	0.73

FC/N=C\C=C\Oc1ccccc1

conformer	shape	relative energy (kcal/mol)
1	F1-C2-N3-C4 1°; N3-C4-C5-C6 -180°; C5-C6-O7-C8 163°; C6-O7-C8-C9 -32°	0.00
2	F1-C2-N3-C4 178°; N3-C4-C5-C6 -179°; C5-C6-O7-C8 0°; C6-O7-C8-C9 97°	0.40
3	F1-C2-N3-C4 178°; N3-C4-C5-C6 -179°; C5-C6-O7-C8 163°; C6-O7-C8-C9 -36°	0.62

CS[C@H]1C(=O)N[C@H]1CCl

conformer	shape	relative energy (kcal/mol)
1	C1-S2-C3-C4 71°; N6-C7-C8-Cl9 -69°	0.00
2	C1-S2-C3-C4 164°; N6-C7-C8-Cl9 -177°	1.05
3	C1-S2-C3-C4 173°; N6-C7-C8-Cl9 -68°	1.06
4	C1-S2-C3-C4 68°; N6-C7-C8-Cl9 -180°	1.44
5	C1-S2-C3-C4 89°; N6-C7-C8-Cl9 41°	3.65

CS[C@H]1C(=O)N[C@@H]1CCl

conformer	shape	relative energy (kcal/mol)
1	C1-S2-C3-C4 -39°; N6-C7-C8-Cl9 67°	0.00
2	C1-S2-C3-C4 71°; N6-C7-C8-Cl9 68°	0.26
3	C1-S2-C3-C4 70°; N6-C7-C8-Cl9 -172°	1.11
4	C1-S2-C3-C4 -39°; N6-C7-C8-Cl9 -52°	1.12
5	C1-S2-C3-C4 -39°; N6-C7-C8-Cl9 -171°	1.24